Computed enthalpies of isomers (gas phase, 298.15 K):

C14H25NOSSi (±0.8 kcal/mol):

isomer	enthalpy above the lowest of these (kcal/mol)
C=C[C@@]12CC[C@@H]([Si](C)(C)C)CC[C@@]1(C=O)SCN2	7.5
CSc1ccccc1C[C@@](O)(N(C)C)[Si](C)(C)C	0.0

C4H5BrO2 (±0.3 kcal/mol):

isomer	enthalpy above the lowest of these (kcal/mol)
C=COC(=O)CBr	20.8
O=CCC(=O)CBr	19.3
CC(=O)/C=C(\O)Br	11.2
O=CCCC(=O)Br	10.2
CC(=O)CC(=O)Br	7.1
O=C1CC[C@@H](Br)O1	0.0